# Reaction energies (computed, gas phase, 298.15 K, from a machine-learned potential, ±0.6 kcal/mol)

reaction	type	reaction enthalpy (kcal/mol)
N#CCC(=O)C=[N+]=[N-] + hydroxylamine (NO) = N#CCC(C=[N+]=[N-])=NO + water (O)	oxime formation	-3.7
N#CCC(=O)C=[N+]=[N-] + methane (C) = hydrogen cyanide (C#N) + CCC(=O)C=[N+]=[N-]	exchange of groups with methane	7.4
N#CCC(=O)C=[N+]=[N-] + methanol (CO) = COC(O)(C=[N+]=[N-])CC#N	addition of methanol to the carbonyl group	-0.8
N#CCC(=O)C=[N+]=[N-] + methylamine (CN) = CN=C(C=[N+]=[N-])CC#N + water (O)	imine formation with methylamine	1.8
N#CCC(=O)C=[N+]=[N-] + chlorine (ClCl) = N#CC(Cl)C(=O)C=[N+]=[N-] + hydrogen chloride (Cl)	chlorination of a saturated carbon	-20.0
N#CCC(=O)C=[N+]=[N-] + hydrogen ([H][H]) = N#CCC(O)C=[N+]=[N-]	hydrogenation of the C=O bond	-6.7
N#CCC(=O)C=[N+]=[N-] + water (O) = N#CCC(O)(O)C=[N+]=[N-]	hydration of the carbonyl group	3.4
N#CCC(=O)C=[N+]=[N-] + water (O) = [N-]=[N+]=CC(=O)CC(N)=O	addition of water to the C≡N bond	-20.4
Nc1ccnc(Cl)c1 + nitric acid (O[N+](=O)[O-]) = Nc1cc(Cl)ncc1[N+](=O)[O-] + water (O)	nitration of the aromatic ring with nitric acid	-30.0
Nc1ccnc(Cl)c1 + nitric acid (O[N+](=O)[O-]) = Nc1cc(Cl)nc([N+](=O)[O-])c1 + water (O)	nitration of the aromatic ring with nitric acid	-28.0
Nc1ccnc(Cl)c1 + chlorine (ClCl) = Nc1cc(Cl)nc(Cl)c1 + hydrogen chloride (Cl)	chlorination of the aromatic ring	-30.2
Nc1ccnc(Cl)c1 + chlorine (ClCl) = Nc1ccnc(Cl)c1Cl + hydrogen chloride (Cl)	chlorination of the aromatic ring	-27.8
COC1CCC(Cl)C1 = COC1C=CCC1 + hydrogen chloride (Cl)	loss of hydrogen chloride	15.2
COC1CCC(Cl)C1 + chlorine (ClCl) = COC1CCC(Cl)C1Cl + hydrogen chloride (Cl)	chlorination of a saturated carbon	-28.9
COC1CCC(Cl)C1 + water (O) = COC1CCC(O)C1 + hydrogen chloride (Cl)	exchange of chlorine for hydroxyl	4.3
COC1CCC(Cl)C1 = COC1CC=CC1 + hydrogen chloride (Cl)	loss of hydrogen chloride	15.1
COC1CCC(Cl)C1 + chlorine (ClCl) = COC1(Cl)CCC(Cl)C1 + hydrogen chloride (Cl)	chlorination of a saturated carbon	-33.9
C=CCNC=CN(C)C + chlorine (ClCl) = C=CCNC=CN(C)CCl + hydrogen chloride (Cl)	chlorination of a saturated carbon	-33.9
C=CCNC=CN(C)C + hydrogen bromide (Br) = C=CCNCC(Br)N(C)C	addition of hydrogen bromide to the C=C bond	-18.3
C=CCNC=CN(C)C + hydrogen bromide (Br) = CN(C)C=CNCCCBr	addition of hydrogen bromide to the C=C bond	-17.2
C=CCNC=CN(C)C + 1,3-butadiene (C=CC=C) = C=CCNC1CC=CCC1N(C)C	Diels-Alder reaction with 1,3-butadiene	-34.7
C=CCNC=CN(C)C + water (O) = C=CCNC(O)CN(C)C	addition of water to the C=C bond	-12.0
C=CCNC=CN(C)C + chlorine (ClCl) = C=CC(Cl)NC=CN(C)C + hydrogen chloride (Cl)	chlorination of a saturated carbon	-33.0
C=CCNC=CN(C)C + methane (C) = propene (C=CC) + CNC=CN(C)C	exchange of groups with methane	4.8
C=CCNC=CN(C)C + hydrogen ([H][H]) = C=CCNCCN(C)C	hydrogenation of the C=C bond	-23.5
O=[N+]([O-])c1nc(F)cs1 + nitric acid (O[N+](=O)[O-]) = O=[N+]([O-])c1nc(F)c([N+](=O)[O-])s1 + water (O)	nitration of the aromatic ring with nitric acid	-17.7
O=[N+]([O-])c1nc(F)cs1 + 3 hydrogen ([H][H]) = Nc1nc(F)cs1 + 2 water (O)	reduction of the nitro group with hydrogen	-120.6
O=[N+]([O-])c1nc(F)cs1 + chlorine (ClCl) = O=[N+]([O-])c1nc(F)c(Cl)s1 + hydrogen chloride (Cl)	chlorination of the aromatic ring	-22.3
COC(=O)C(O)CC=O + water (O) = methanol (CO) + O=CCC(O)C(=O)O	hydrolysis of the C(=O)-O bond	5.0
COC(=O)C(O)CC=O + hydrogen peroxide (OO) = COC(=O)C(O)CC(=O)O + water (O)	oxidation of the C(=O)-H group with hydrogen peroxide	-87.9
COC(=O)C(O)CC=O + chlorine (ClCl) = O=CCC(O)C(=O)OCCl + hydrogen chloride (Cl)	chlorination of a saturated carbon	-26.5
COC(=O)C(O)CC=O + hydrogen cyanide (C#N) = COC(=O)C(O)CC(O)C#N	addition of hydrogen cyanide to the carbonyl group	-15.5
COC(=O)C(O)CC=O + hydrogen ([H][H]) = COC(=O)C(O)CCO	hydrogenation of the C=O bond	-18.1
COC(=O)C(O)CC=O + methylamine (CN) = CN=CCC(O)C(=O)OC + water (O)	imine formation with methylamine	-5.3
COC(=O)C(O)CC=O + methanol (CO) = COC(=O)C(O)CC(O)OC	addition of methanol to the carbonyl group	-14.8
COC(=O)C(O)CC=O + methane (C) = CC(O)CC=O + methyl formate (COC=O)	exchange of groups with methane	6.6
CB(C)CCC(=O)O + methylamine (CN) = CNC(=O)CCB(C)C + water (O)	condensation of the acid with methylamine	-2.0
CB(C)CCC(=O)O + chlorine (ClCl) = CB(CCl)CCC(=O)O + hydrogen chloride (Cl)	chlorination of a saturated carbon	-22.4
CB(C)CCC(=O)O = CCB(C)C + carbon dioxide (O=C=O)	loss of carbon dioxide	-2.1
CB(C)CCC(=O)O + methanol (CO) = COC(=O)CCB(C)C + water (O)	esterification with methanol	-0.3
CB(C)CCC(=O)O + methane (C) = CCCB(C)C + formic acid (O=CO)	exchange of groups with methane	14.3
CB(C)CCC(=O)O + chlorine (ClCl) = CB(C)C(Cl)CC(=O)O + hydrogen chloride (Cl)	chlorination of a saturated carbon	-25.2
ON=CC1(Cl)CO1 + chlorine (ClCl) = ON=CC1(Cl)OC1Cl + hydrogen chloride (Cl)	chlorination of a saturated carbon	-27.9
ON=CC1(Cl)CO1 + hydrogen ([H][H]) = ONCC1(Cl)CO1	hydrogenation of the C=N bond	-18.8
ON=CC1(Cl)CO1 + methane (C) = C=NO + CC1(Cl)CO1	exchange of groups with methane	1.6
ON=CC1(Cl)CO1 + water (O) = OCC(O)(Cl)C=NO	opening of the epoxide with water	-28.0
ON=CC1(Cl)CO1 = ON=CC1=CO1 + hydrogen chloride (Cl)	loss of hydrogen chloride	57.3
ON=CC1(Cl)CO1 + water (O) = ON=CC1(O)CO1 + hydrogen chloride (Cl)	exchange of chlorine for hydroxyl	-3.7
CC(=NO)OC(F)(F)F + hydrogen ([H][H]) = CC(NO)OC(F)(F)F	hydrogenation of the C=N bond	-17.8
CC(=NO)OC(F)(F)F + chlorine (ClCl) = ON=C(CCl)OC(F)(F)F + hydrogen chloride (Cl)	chlorination of a saturated carbon	-22.5
CC(=NO)OC(F)(F)F + methane (C) = ethane (CC) + ON=COC(F)(F)F	exchange of groups with methane	8.3
CC(=O)OCS(C)=O + methane (C) = ethane (CC) + CS(=O)COC=O	exchange of groups with methane	10.6
CC(=O)OCS(C)=O + chlorine (ClCl) = CC(=O)OC(Cl)S(C)=O + hydrogen chloride (Cl)	chlorination of a saturated carbon	-28.7
CC(=O)OCS(C)=O + water (O) = acetic acid (CC(=O)O) + CS(=O)CO	hydrolysis of the C(=O)-O bond	-1.9
CC(=O)OCS(C)=O + chlorine (ClCl) = CC(=O)OCS(=O)CCl + hydrogen chloride (Cl)	chlorination of a saturated carbon	-24.2
CS(=O)(=O)CCCl + chlorine (ClCl) = CS(=O)(=O)C(Cl)CCl + hydrogen chloride (Cl)	chlorination of a saturated carbon	-24.6
CS(=O)(=O)CCCl = C=CS(C)(=O)=O + hydrogen chloride (Cl)	loss of hydrogen chloride	16.3
CS(=O)(=O)CCCl + methane (C) = CCS(C)(=O)=O + chloromethane (CCl)	exchange of groups with methane	2.4
CS(=O)(=O)CCCl + water (O) = CS(=O)(=O)CCO + hydrogen chloride (Cl)	exchange of chlorine for hydroxyl	3.2
CS(=O)(=O)CCCl + chlorine (ClCl) = O=S(=O)(CCl)CCCl + hydrogen chloride (Cl)	chlorination of a saturated carbon	-23.0
CS(=O)(=O)CCCl + methane (C) = chloroethane (CCCl) + dimethyl sulfone (CS(C)(=O)=O)	exchange of groups with methane	1.1
OCOC1CCCC1 = O=COC1CCCC1 + hydrogen ([H][H])	loss of hydrogen from the alcohol	2.6
OCOC1CCCC1 + chlorine (ClCl) = OCOC1CCCC1Cl + hydrogen chloride (Cl)	chlorination of a saturated carbon	-30.3
OCOC1CCCC1 + chlorine (ClCl) = OCOC1CCC(Cl)C1 + hydrogen chloride (Cl)	chlorination of a saturated carbon	-31.8